**Calculated isomers of C9H9NO (gas phase, 298.15 K, ±0.5 kcal/mol)**

isomer	relative enthalpy (kcal/mol)
C=C(C(N)=O)c1ccccc1	0.0
COc1cccc2[nH]ccc12	9.4
COc1ccc2[nH]ccc2c1	10.8
N#C[C@H](CO)c1ccccc1	11.1
CCOc1ccc(C#N)cc1	12.9
C#Cc1ccc(OCC)cn1	54.1